## Conformers of COc1ccc([C@H](N)C(=O)NC[Si](C)(C)C)cc1 (calculated, gas phase, atoms numbered as in the SMILES, hydrogens last, ±0.1 kcal/mol)

{"conformer": "1", "shape": "C1-O2-C3-C4 -179°; C5-C6-C7-N8 -162°; C6-C7-N8-H25 53°; C6-C7-C9-O10 -82°; C7-C9-N11-C12 -166°", "relative_energy_kcal_per_mol": 0.00}
{"conformer": "2", "shape": "C1-O2-C3-C4 0°; C5-C6-C7-N8 -153°; C6-C7-N8-H25 166°; C6-C7-C9-O10 -77°; C7-C9-N11-C12 -174°", "relative_energy_kcal_per_mol": 1.48}
{"conformer": "3", "shape": "C1-O2-C3-C4 -1°; C5-C6-C7-N8 -151°; C6-C7-N8-H25 165°; C6-C7-C9-O10 -80°; C7-C9-N11-C12 -176°", "relative_energy_kcal_per_mol": 1.71}
{"conformer": "4", "shape": "C1-O2-C3-C4 2°; C5-C6-C7-N8 31°; C6-C7-N8-H25 165°; C6-C7-C9-O10 -79°; C7-C9-N11-C12 -177°", "relative_energy_kcal_per_mol": 1.81}
{"conformer": "5", "shape": "C1-O2-C3-C4 180°; C5-C6-C7-N8 73°; C6-C7-N8-H25 -34°; C6-C7-C9-O10 -47°; C7-C9-N11-C12 177°; hydrogen bond N11-H···N8 2.11 Å", "relative_energy_kcal_per_mol": 2.91}